Relaxed molecules: calculated positions (Å); atoms in no particular order

25
C11H10N2S2
H 1.013 2.277 1.858
H -1.258 1.825 2.861
H 2.298 2.640 -0.224
H 1.300 -2.370 1.397
H -2.427 0.848 1.957
C -0.671 -2.512 -1.383
H -0.795 0.685 -2.463
C -1.135 0.866 -0.351
S -0.707 -0.443 3.027
H 0.735 -1.024 0.384
N -1.435 -2.100 -2.147
C 1.591 1.873 -2.672
H -0.023 -3.971 -0.041
C 0.613 1.943 0.910
N 2.216 2.023 -3.636
C 0.829 1.686 -1.472
C 0.306 -2.997 -0.407
C 1.340 2.142 -0.251
S -1.046 -1.952 1.719
C 0.497 -2.020 0.753
H -2.087 0.356 -0.390
C -0.410 1.049 -1.523
C -0.628 1.300 0.873
C -1.368 1.015 2.139
H 1.256 -3.143 -0.919

Bonds of each atom but hydrogen, with their lengths:
C6: N11 1.156, C17 1.464
C8: H21 1.081, C22 1.390, C23 1.394
S9: S19 2.026, C24 1.831
N11: C6 1.156
C12: N15 1.159, C16 1.434
C14: H1 1.082, C18 1.384, C23 1.398
N15: C12 1.159
C16: C12 1.434, C18 1.400, C22 1.394
C17: C6 1.464, H13 1.091, C20 1.529, H25 1.089
C18: H3 1.080, C14 1.384, C16 1.400
S19: S9 2.026, C20 1.822
C20: H4 1.087, H10 1.088, C17 1.529, S19 1.822
C22: H7 1.079, C8 1.390, C16 1.394
C23: C8 1.394, C14 1.398, C24 1.494
C24: H2 1.091, H5 1.087, S9 1.831, C23 1.494

Triple bonds: C6#N11, C12#N15
Aromatic bonds: C8:C22, C8:C23, C14:C18, C14:C23, C16:C18, C16:C22

SMILES: N#CCCSSCc1ccc(C#N)cc1

Atoms in the order of the SMILES: N11, C6, C17, C20, S19, S9, C24, C23, C8, C22, C16, C12, N15, C18, C14

34
C13H18O2Si
C -2.480 1.580 1.654
H 2.045 -2.732 -3.014
C -1.195 0.523 3.877
H -2.978 1.991 0.785
H 2.005 -1.376 -4.142
H -1.487 -1.387 2.941
C 2.858 1.103 -2.147
Si 2.098 -0.565 -1.817
O -2.572 0.077 -1.637
C -0.550 -0.614 -0.655
C 2.452 -1.741 -3.217
C 0.222 -0.323 -1.740
H 2.643 1.799 -1.336
C -1.391 1.895 3.780
C -1.639 -0.319 2.861
H -1.276 0.269 -2.705
H -2.578 -1.737 0.883
H -2.193 3.488 2.584
H -3.804 -0.550 0.405
H -0.084 -1.003 0.237
H 2.226 -2.234 0.013
C -2.036 2.422 2.665
H 3.528 -1.844 -3.377
C 2.670 -1.258 -0.184
C -2.746 -0.692 0.616
H 3.942 1.021 -2.245
H 2.416 -0.594 0.642
C -2.287 0.200 1.742
H -1.046 2.550 4.567
C -1.979 -0.383 -0.654
H 2.465 1.528 -3.071
H -0.698 0.105 4.742
O -0.305 0.182 -2.864
H 3.754 -1.381 -0.190

Bonds of each atom but hydrogen, with their lengths:
C1: H4 1.083, C22 1.389, C28 1.396
C3: C14 1.389, C15 1.392, H32 1.082
C7: Si8 1.862, H13 1.090, H26 1.092, H31 1.090
Si8: C7 1.862, C11 1.862, C12 1.893, C24 1.864
O9: C30 1.237
C10: C12 1.363, H20 1.079, C30 1.448
C11: H2 1.090, H5 1.090, Si8 1.862, H23 1.093
C12: Si8 1.893, C10 1.363, O33 1.340
C14: C3 1.389, C22 1.392, H29 1.080
C15: C3 1.392, H6 1.082, C28 1.393
C22: C1 1.389, C14 1.392, H18 1.081
C24: Si8 1.864, H21 1.090, H27 1.090, H34 1.091
C25: H17 1.092, H19 1.088, C28 1.508, C30 1.515
C28: C1 1.396, C15 1.393, C25 1.508
C30: O9 1.237, C10 1.448, C25 1.515
O33: C12 1.340, H16 0.988

Double bonds: O9=C30, C10=C12
Aromatic bonds: C1:C22, C1:C28, C3:C14, C3:C15, C14:C22, C15:C28

SMILES: C[Si](C)(C)/C(O)=C/C(=O)Cc1ccccc1

Atoms in the order of the SMILES: C24, Si8, C7, C11, C12, O33, C10, C30, O9, C25, C28, C1, C22, C14, C3, C15